Conformers, calculated (isolated molecules, atoms numbered as in the SMILES, hydrogens last, machine-learned potential, ±0.4 kJ/mol):

COC[C@H](N)Oc1ccccc1:

conformer	shape	energy above the lowest (kJ/mol)
1	C1-O2-C3-C4 87°; O2-C3-C4-N5 49°; C3-C4-N5-H19 -48°; C3-C4-O6-C7 -169°; C4-O6-C7-C8 8°	0.0
2	C1-O2-C3-C4 179°; O2-C3-C4-N5 52°; C3-C4-N5-H19 -174°; C3-C4-O6-C7 -79°; C4-O6-C7-C8 180°	2.6
3	C1-O2-C3-C4 91°; O2-C3-C4-N5 52°; C3-C4-N5-H19 -173°; C3-C4-O6-C7 -76°; C4-O6-C7-C8 -4°	2.7
4	C1-O2-C3-C4 -177°; O2-C3-C4-N5 -171°; C3-C4-N5-H19 179°; C3-C4-O6-C7 -164°; C4-O6-C7-C8 3°	3.3
5	C1-O2-C3-C4 180°; O2-C3-C4-N5 -58°; C3-C4-N5-H19 -57°; C3-C4-O6-C7 -157°; C4-O6-C7-C8 166°	5.1

Cc1ccc([C@H]2C(=O)N[C@H]2P(C)C)cc1:

conformer	shape	energy above the lowest (kJ/mol)
1	C4-C5-C6-C7 -166°; N9-C10-P11-C12 41°	0.0
2	C4-C5-C6-C7 156°; N9-C10-P11-C12 -178°	2.7
3	C4-C5-C6-C7 155°; N9-C10-P11-C12 -77°	2.7
4	C4-C5-C6-C7 175°; N9-C10-P11-C12 178°	11.9

Cc1ccc([C@H]2C(=O)N[C@@H]2P(C)C)cc1:

conformer	shape	energy above the lowest (kJ/mol)
1	C4-C5-C6-C7 -149°; N9-C10-P11-C12 -43°	0.0
2	C4-C5-C6-C7 35°; N9-C10-P11-C12 -42°	0.0
3	C4-C5-C6-C7 151°; N9-C10-P11-C12 180°	1.6
4	C4-C5-C6-C7 -45°; N9-C10-P11-C12 -67°	1.9
5	C4-C5-C6-C7 147°; N9-C10-P11-C12 -66°	1.9